Reaction thermochemistry (calculated, isolated molecules, 298.15 K, ±1.1 kcal/mol):

reaction	ΔH (kcal/mol)
C=CNC(=O)C(SC)c1nnc(NC(=O)c2cnsn2)[nH]1 + ClCl -> C=CNC(=O)C(SCCl)c1nnc(NC(=O)c2cnsn2)[nH]1 + Cl	-27.9
C=CNC(=O)C(SC)c1nnc(NC(=O)c2cnsn2)[nH]1 + Cl -> CSC(C(=O)NCCCl)c1nnc(NC(=O)c2cnsn2)[nH]1	-11.8